**Calculated tautomers (isolated molecules, 298.15 K, from a machine-learned potential, ±0.04 eV)**

tautomer A: tautomer B; ΔH (A to B) (eV); ΔG (A to B) (eV); B at equilibrium (%)
CN(C)c1cnnc([Si](C)(C)C)c1S(=O)(=O)N=c1nco[nH]1: CN(C)c1cnnc([Si](C)(C)C)c1S(=O)(=O)Nc1ncon1; -0.606; -0.612; >99
CN(C)c1cnnc2c1CCC(C=C(O)O)C2: CN(C)c1cnnc2c1CCC(CC(=O)O)C2; -1.137; -1.116; >99
CN(C)c1cnncc1S(=O)(=O)N=c1cc[nH]nc1: CN(C)c1cnncc1S(=O)(=O)Nc1ccnnc1; -0.149; -0.142; >99